Calculated interaction energies (isolated molecules, molecules kept rigid in the shapes that they have in contact, zero with the same shapes far apart, machine-learned potential, ±0.004 eV):

COCCCN and pyrrole, c1cc[nH]c1, O···H:

| distance (Å) | interaction energy (eV) |
| --- | --- |
| 1.53 | -0.151 |
| 1.73 | -0.341 |
| 1.93 | -0.383 |
| 2.13 | -0.361 |
| 2.33 | -0.315 |
| 2.63 | -0.241 |
| 2.93 | -0.178 |
| 3.43 | -0.104 |
| 3.93 | -0.061 |
| 4.93 | -0.021 |
| 5.93 | -0.008 |
| 7.93 | -0.001 |

CC#CC=S and methane, C, C···C:

| distance (Å) | interaction energy (eV) |
| --- | --- |
| 3.30 | -0.028 |
| 3.50 | -0.054 |
| 3.70 | -0.060 |
| 3.90 | -0.057 |
| 4.10 | -0.050 |
| 4.40 | -0.039 |
| 4.70 | -0.029 |
| 5.20 | -0.018 |
| 5.70 | -0.011 |
| 6.70 | -0.005 |
| 7.70 | -0.002 |
| 9.70 | 0.000 |